Electron affinities of radicals (calculated, gas phase, 298.15 K, from a machine-learned potential, ±0.5 kcal/mol):

radical: anion; electron affinity (kcal/mol)
[NH]Cc1cc(C=O)n[nH]1: [NH-]Cc1cc(C=O)n[nH]1; 41.8
NCC1=CC(C=O)=N[N]1: NCc1cc(C=O)n[n-]1; 84.6
[NH]Cc1cc(CN)[nH]n1: [NH-]Cc1cc(CN)[nH]n1; 18.4
[NH]Cc1cc(CN)n[nH]1: [NH-]Cc1cc(CN)n[nH]1; 35.1
NCC1=CC(CN)=N[N]1: NCc1cc(CN)[n-]n1; 68.7
[NH]Cc1cc(CO)[nH]n1: [NH-]Cc1cc(CO)[nH]n1; 21.5
NCc1cc(C[O])[nH]n1: NCc1cc(C[O-])[nH]n1; 60.7
NCC1=N[N]C(CO)=C1: NCc1cc(CO)[n-]n1; 74.2
[NH]Cc1cc(CO)n[nH]1: [NH-]Cc1cc(CO)n[nH]1; 36.9
NCc1cc(C[O])n[nH]1: NCc1cc(C[O-])n[nH]1; 43.6
NCC1=CC(CO)=N[N]1: NCc1cc(CO)n[n-]1; 73.8